**Computed proton affinities (gas phase, 298.15 K, ±2 kJ/mol)**

C1CNC2CSOC2C1:

ion formed,atom,proton affinity (kJ/mol)
C1C[NH2+]C2CSOC2C1,N,940.3
C1CNC2C[SH+]OC2C1,S,841.7
C1CNC2CS[OH+]C2C1,O,807.1

O=Cn1nnnc1NO:

ion formed,atom,proton affinity (kJ/mol)
O=Cn1nn[nH+]c1NO,N,869.9
O=Cn1n[nH+]nc1NO,N,839.6
O=Cn1[nH+]nnc1NO,N,794.4
O=Cn1nnnc1[NH2+]O,N,750.9
ONc1nnnn1C=[OH+],O,744.7

COCS(=O)(=O)NCC1CC1:

ion formed,atom,proton affinity (kJ/mol)
COCS(=O)(=[OH+])NCC1CC1,O,824.6
C[OH+]CS(=O)(=O)NCC1CC1,O,805.8

C=C(C)C1OC1S:

ion formed,atom,proton affinity (kJ/mol)
C=C(C)C1OC1[SH2+],S,783.7

C=Cc1cnccc1CO:

ion formed,atom,proton affinity (kJ/mol)
C=Cc1c[nH+]ccc1CO,N,958.4
C=Cc1cnccc1C[OH2+],O,790.6

CSc1ccccc1C(C)C:

ion formed,atom,proton affinity (kJ/mol)
C[SH+]c1ccccc1C(C)C,S,856.0